Bond dissociation enthalpies (computed, isolated molecules, 298.15 K, ±0.5 kcal/mol)

**COC(=O)C1(NO)CC1**

bond: radicals formed; bond dissociation enthalpy (kcal/mol)
C-H: COC(=O)C1(NO)[CH]C1 + [H]; 110.7
C-O: C[O] + O=[C]C1(NO)CC1; 100.4
C-H: [CH2]OC(=O)C1(NO)CC1 + [H]; 99.8
C-C: CO[C]=O + ON[C]1CC1; 98.8
C-O: [CH3] + [O]C(=O)C1(NO)CC1; 88.2
N-H: COC(=O)C1([N]O)CC1 + [H]; 84.3
C-N: COC(=O)[C]1CC1 + [NH]O; 79.7
O-H: COC(=O)C1(N[O])CC1 + [H]; 75.3
N-O: COC(=O)C1([NH])CC1 + [OH]; 58.2

**COC(=O)C1CC1N**

C-H: COC(=O)C1[CH]C1N + [H]; 111.0
C-H: COC(=O)[C]1CC1N + [H]; 108.6
C-C: CO[C]=O + NC1[CH]C1; 105.7
C-H: COC(=O)C1C[C]1N + [H]; 101.1
C-O: C[O] + NC1CC1[C]=O; 100.3
C-H: [CH2]OC(=O)C1CC1N + [H]; 99.2
N-H: COC(=O)C1CC1[NH] + [H]; 97.2
C-N: COC(=O)C1[CH]C1 + [NH2]; 96.7
C-O: [CH3] + NC1CC1C([O])=O; 87.5

**COC(=O)C1CC1NO**

C-H: COC(=O)C1[CH]C1NO + [H]; 109.2
C-H: COC(=O)[C]1CC1NO + [H]; 107.9
C-C: CO[C]=O + ONC1[CH]C1; 105.5
C-H: COC(=O)C1C[C]1NO + [H]; 104.5
C-O: C[O] + O=[C]C1CC1NO; 100.9
C-H: [CH2]OC(=O)C1CC1NO + [H]; 99.5
C-O: [CH3] + [O]C(=O)C1CC1NO; 88.3
N-H: COC(=O)C1CC1[N]O + [H]; 80.5
C-N: COC(=O)C1[CH]C1 + [NH]O; 80.4
O-H: COC(=O)C1CC1N[O] + [H]; 75.7
N-O: COC(=O)C1CC1[NH] + [OH]; 59.7